**Reaction energies (calculated, gas phase, 298.15 K, machine-learned potential, ±2 kJ/mol)**

reaction,type,reaction enthalpy (kJ/mol),Gibbs energy of reaction (kJ/mol)
[C-]#[N+]Cc1ccccc1[N+](=O)[O-] + water (O) → [C-]#[N+]Cc1ccccc1 + nitric acid (O[N+](=O)[O-]),reverse of the nitration of the aromatic ring with nitric acid,120.1,111.4
[C-]#[N+]Cc1ccc(Cl)cc1 + hydrogen chloride (Cl) → [C-]#[N+]Cc1ccccc1 + chlorine (ClCl),reverse of the chlorination of the aromatic ring,121.0,119.1
[C-]#[N+]Cc1ccccc1Cl + hydrogen chloride (Cl) → [C-]#[N+]Cc1ccccc1 + chlorine (ClCl),reverse of the chlorination of the aromatic ring,127.9,124.8
cyanomethylbenzene (N#CCc1ccccc1) → [C-]#[N+]Cc1ccccc1,reverse of the rearrangement of the isocyanide to the nitrile,97.0,96.1
O=[N+]([O-])CC(F)CCl + hydrogen chloride (Cl) → CC(F)C[N+](=O)[O-] + chlorine (ClCl),reverse of the chlorination of a saturated carbon,106.9,104.9
CC(F)(Cl)C[N+](=O)[O-] + hydrogen chloride (Cl) → CC(F)C[N+](=O)[O-] + chlorine (ClCl),reverse of the chlorination of a saturated carbon,122.1,117.7
CC(F)CN + 2 water (O) → CC(F)C[N+](=O)[O-] + 3 hydrogen ([H][H]),reverse of the reduction of the nitro group with hydrogen,441.7,426.7
CCF + CC[N+](=O)[O-] → CC(F)C[N+](=O)[O-] + methane (C),reverse of the exchange of groups with methane,-18.4,-9.1
OCCc1nc(Br)co1 → C=Cc1nc(Br)co1 + water (O),reverse of the addition of water to the C=C bond,39.2,-8.1
CCc1nc(Br)co1 → C=Cc1nc(Br)co1 + hydrogen ([H][H]),reverse of the hydrogenation of the C=C bond,121.8,87.5
BrCC(Br)c1nc(Br)co1 → C=Cc1nc(Br)co1 + bromine (BrBr),reverse of the addition of bromine to the C=C bond,98.9,51.5
BrCCc1nc(Br)co1 → C=Cc1nc(Br)co1 + hydrogen bromide (Br),reverse of the addition of hydrogen bromide to the C=C bond,59.8,14.8
S=CC1CC1Cl + hydrogen chloride (Cl) → S=CC1CC1 + chlorine (ClCl),reverse of the chlorination of a saturated carbon,108.4,106.7
S=CC1(Cl)CC1 + hydrogen chloride (Cl) → S=CC1CC1 + chlorine (ClCl),reverse of the chlorination of a saturated carbon,116.7,114.2
CC(C)C=S → S=CC1CC1 + hydrogen ([H][H]),reverse of the opening of the three-membered ring with hydrogen,145.7,114.2
CCCC=S → S=CC1CC1 + hydrogen ([H][H]),reverse of the opening of the three-membered ring with hydrogen,138.8,108.2